## Acidities, calculated (isolated molecules, 298.15 K, machine-learned potential, ±0.02 eV)

### NC(=O)C1CCC(S)CC1O

| ion formed | atom | deprotonation enthalpy (eV) |
| --- | --- | --- |
| NC(=O)C1CCC([S-])CC1O | S | 14.541 |
| [NH-]C(=O)C1CCC(S)CC1O | N | 15.003 |
| NC(=O)C1CCC(S)CC1[O-] | O | 15.148 |
| NC(=O)[C-]1CCC(S)CC1O | C | 15.734 |

### NC(=O)C1CCC(c2ccccc2)CC1S

| ion formed | atom | deprotonation enthalpy (eV) |
| --- | --- | --- |
| NC(=O)C1CCC(c2ccccc2)CC1[S-] | S | 14.613 |
| NC(=O)[C-]1CCC(c2ccccc2)CC1S | C | 15.783 |

### NC1CCC(C(F)(F)F)C(N)C1

| ion formed | atom | deprotonation enthalpy (eV) |
| --- | --- | --- |
| [NH-]C1CCC(C(F)(F)F)C(N)C1 | N | 16.557 |
| [NH-]C1CC(N)CCC1C(F)(F)F | N | 16.657 |

### NC1CCC(O)CC1C=O

| ion formed | atom | deprotonation enthalpy (eV) |
| --- | --- | --- |
| NC1CCC(O)C[C-]1C=O | C | 15.349 |
| NC1CCC([O-])CC1C=O | O | 15.821 |
| [NH-]C1CCC(O)CC1C=O | N | 16.581 |

### NCC1CC(C2CC2)CCC1Cc1ccccc1

| ion formed | atom | deprotonation enthalpy (eV) |
| --- | --- | --- |
| [NH-]CC1CC(C2CC2)CCC1Cc1ccccc1 | N | 16.896 |

### NCC1CC(Cc2ccccc2)CCC1C=O

| ion formed | atom | deprotonation enthalpy (eV) |
| --- | --- | --- |
| NCC1CC(Cc2ccccc2)CC[C-]1C=O | C | 15.576 |

### NCC1CCC(C=O)C(CO)C1

| ion formed | atom | deprotonation enthalpy (eV) |
| --- | --- | --- |
| NCC1CC[C-](C=O)C(CO)C1 | C | 15.319 |
| [NH-]CC1CCC(C=O)C(CO)C1 | N | 16.581 |

### NCC1CCC(CO)CC1Br

| ion formed | atom | deprotonation enthalpy (eV) |
| --- | --- | --- |
| NCC1CCC(C[O-])CC1Br | O | 16.021 |
| [NH-]CC1CCC(CO)CC1Br | N | 16.763 |